Enthalpies of isomers (calculated, gas phase, 298.15 K):

C8H16OS (±0.8 kJ/mol)

isomer: ΔH relative to the lowest isomer listed (kJ/mol)
C[S@](=O)[C@@H]1CC[C@H](C)CC1: 3.8
C[S@](=O)[C@@H]1CC[C@@H](C)CC1: 0.0

C8H15NS (±1.9 kJ/mol)

S[C@H]1CC[C@H]2CNC[C@H]2C1: 24.3
CN(C)[C@H]1SCC[C@H]2C[C@H]21: 147.9
C1CC[C@H]2SCC[C@H]2NC1: 30.2
C1CS[C@H]2CNCC[C@@H]2C1: 4.7
C1CNC[C@H]2SCC[C@H]2C1: 33.4
C1CC[C@H]2SCNC[C@@H]2C1: 0.0